## Torsional profiles (computed, isolated molecules, the rest relaxed at each angle, atoms numbered as in the SMILES, hydrogens last, ±0.4 kJ/mol)

### C[S@@](=O)c1ccccc1

| C1-S2-C4-C5 angle (degrees) | torsional energy (kJ/mol) |
| --- | --- |
| -150 | 10 |
| -120 | 1 |
| -90 | 1 |
| -60 | 7 |
| -30 | 15 |
| 0 | 17 |
| 30 | 11 |
| 60 | 2 |
| 90 | 1 |
| 120 | 6 |
| 150 | 15 |
| 180 | 17 |

### CC(=O)Oc1ccc[nH]1

| C2-O4-C5-C6 angle (degrees) | torsional energy (kJ/mol) |
| --- | --- |
| -150 | 2 |
| -120 | 7 |
| -90 | 9 |
| -60 | 11 |
| -30 | 9 |
| 0 | 8 |
| 30 | 9 |
| 60 | 11 |
| 90 | 9 |
| 120 | 7 |
| 150 | 2 |
| 180 | 0 |

### C=C(C)/C=C/OC

| C4-C5-O6-C7 angle (degrees) | torsional energy (kJ/mol) |
| --- | --- |
| -150 | 9 |
| -120 | 15 |
| -90 | 23 |
| -60 | 22 |
| -30 | 8 |
| 0 | 0 |
| 30 | 8 |
| 60 | 22 |
| 90 | 23 |
| 120 | 15 |
| 150 | 9 |
| 180 | 8 |

### C=CCc1ccncc1

| C1-C2-C3-C4 angle (degrees) | torsional energy (kJ/mol) |
| --- | --- |
| -150 | 5 |
| -120 | 0 |
| -90 | 5 |
| -60 | 11 |
| -30 | 4 |
| 0 | 0 |
| 30 | 4 |
| 60 | 11 |
| 90 | 5 |
| 120 | 0 |
| 150 | 5 |
| 180 | 10 |

### c1ccc(OC2=NCCO2)cc1

| C3-C4-O5-C6 angle (degrees) | torsional energy (kJ/mol) |
| --- | --- |
| -150 | 0 |
| -120 | 0 |
| -90 | 1 |
| -60 | 0 |
| -30 | 0 |
| 0 | 1 |
| 30 | 0 |
| 60 | 0 |
| 90 | 1 |
| 120 | 0 |
| 150 | 0 |
| 180 | 1 |